Conformers of CC(=O)N[C@@H]1C(=O)NC(=O)[C@@H]1CN (calculated, gas phase, atoms numbered as in the SMILES, hydrogens last, ±0.004 eV)

{"conformer": "1", "shape": "C1-C2-N4-C5 175°; C2-N4-C5-C6 -167°; C9-C11-C12-N13 -56°; C11-C12-N13-H23 -158°", "energy_above_the_lowest_ev": 0.000}
{"conformer": "2", "shape": "C1-C2-N4-C5 169°; C2-N4-C5-C6 -167°; C9-C11-C12-N13 -58°; C11-C12-N13-H23 -92°", "energy_above_the_lowest_ev": 0.002}
{"conformer": "3", "shape": "C1-C2-N4-C5 170°; C2-N4-C5-C6 -170°; C9-C11-C12-N13 66°; C11-C12-N13-H23 68°", "energy_above_the_lowest_ev": 0.055}
{"conformer": "4", "shape": "C1-C2-N4-C5 169°; C2-N4-C5-C6 -165°; C9-C11-C12-N13 70°; C11-C12-N13-H23 -59°", "energy_above_the_lowest_ev": 0.091}
{"conformer": "5", "shape": "C1-C2-N4-C5 168°; C2-N4-C5-C6 -161°; C9-C11-C12-N13 158°; C11-C12-N13-H23 -78°; hydrogen bond N13-H···O3 2.20 Å", "energy_above_the_lowest_ev": 0.104}